## Calculated heats of reaction (isolated molecules, 298.15 K, ±0.6 kcal/mol)

| reaction | ΔH (kcal/mol) | Gibbs energy of reaction (kcal/mol) | log10 K |
| --- | --- | --- | --- |
| C=CCOC(=N)Cc1ccco1 ⇌ C#CCOC(=N)Cc1ccco1 + [H][H] (hydrogen) | 42.7 | 33.7 | -24.7 |
| CCC(C(C)Cl)C1CC1 ⇌ CC=C(CC)C1CC1 + Cl (hydrogen chloride) | 15.1 | 3.4 | -2.5 |